# Computed conformers of FCCSC1CC1 (gas phase, atoms numbered as in the SMILES, hydrogens last, from a machine-learned potential, ±0.004 eV)

conformer: shape | energy above the lowest (eV)
1: F1-C2-C3-S4 -180°; C2-C3-S4-C5 76°; C3-S4-C5-C6 139° | 0.000
2: F1-C2-C3-S4 -65°; C2-C3-S4-C5 -72°; C3-S4-C5-C6 -140° | 0.055
3: F1-C2-C3-S4 -60°; C2-C3-S4-C5 -64°; C3-S4-C5-C6 153° | 0.062
4: F1-C2-C3-S4 180°; C2-C3-S4-C5 177°; C3-S4-C5-C6 -75° | 0.063
5: F1-C2-C3-S4 -175°; C2-C3-S4-C5 -166°; C3-S4-C5-C6 50° | 0.215